## Geometry (calculated, gas phase, Å, at the energy minimum)

### FC(F)[C@H]1CC[C@@H](F)CC1, C7H11F3

21
FC(F)[C@H]1CC[C@@H](F)CC1
F -0.7694 -3.0379 0.8681
C -0.9914 -2.1693 -0.1567
F -2.3217 -2.2353 -0.4404
C -0.6049 -0.7698 0.2410
C 0.8723 -0.7146 0.6256
C 1.2874 0.7041 0.9989
C 0.9671 1.6884 -0.1061
F 1.7595 1.3699 -1.2174
C -0.4855 1.6239 -0.5287
C -0.9009 0.2043 -0.8981
H -0.4471 -2.5367 -1.0282
H -1.2191 -0.5130 1.1104
H 1.4743 -1.0509 -0.2227
H 1.0714 -1.3928 1.4537
H 0.7545 1.0236 1.8983
H 2.3536 0.7468 1.2199
H 1.2439 2.7024 0.1837
H -0.6447 2.3007 -1.3677
H -1.0938 1.9873 0.3037
H -1.9597 0.1774 -1.1507
H -0.3460 -0.1085 -1.7866

Rotational constants (GHz): 2.591, 0.776, 0.675

### FC(F)[C@H]1CC[C@H](F)CC1, C7H11F3

21
FC(F)[C@H]1CC[C@H](F)CC1
F -0.1912 2.9556 -1.3613
C -0.2900 2.3835 -0.1304
F -1.4002 2.9093 0.4561
C -0.4151 0.8881 -0.2507
C 0.7981 0.3037 -0.9715
C 0.6874 -1.2145 -1.0760
C 0.5233 -1.8288 0.2955
F 0.3682 -3.2070 0.1607
C -0.6774 -1.2665 1.0222
C -0.5767 0.2524 1.1290
H 0.5755 2.7010 0.4538
H -1.3142 0.6967 -0.8444
H 1.7032 0.5672 -0.4139
H 0.8964 0.7422 -1.9630
H 1.5655 -1.6350 -1.5649
H -0.1849 -1.4832 -1.6763
H 1.4293 -1.6749 0.8884
H -0.7540 -1.7186 2.0105
H -1.5744 -1.5422 0.4628
H 0.2889 0.5188 1.7450
H -1.4576 0.6522 1.6283

Rotational constants (GHz): 3.051, 0.682, 0.583